Dissociation curves of NCCC(=O)S and C1CO1 (ethylene oxide), C···O (computed, gas phase, molecules kept rigid in the shapes that they have in contact, zero with the same shapes far apart, ±0.4 kJ/mol)

distance (Å),interaction energy (kJ/mol)
2.55,-13
2.75,-23
2.95,-25
3.15,-24
3.35,-21
3.65,-17
3.95,-13
4.45,-8
4.95,-6
5.95,-3
6.95,-1
8.95,-1